Bonds broken and formed, calculated (isolated molecules, 298.15 K, bond dissociation enthalpies in kJ/mol, ±2 kJ/mol)

COC1CC(S(C)(=O)=O)CO1 + water (O) -> methyl hydroperoxide (COO) + CS(=O)(=O)C1CCOC1
Broken: O-C in COC1CC(S(C)(=O)=O)CO1 377.8, O-H in water (O) 496.4
Formed: O-O in methyl hydroperoxide (COO) 184.3, C-H in CS(=O)(=O)C1CCOC1 394.4
ΔH = 874.2 - 578.7 = 295.5 kJ/mol

COC1CCOC1 + bromine (BrBr) -> COC1COC(Br)C1 + hydrogen bromide (Br)
Broken: C-H in COC1CCOC1 394.4, Br-Br in bromine (BrBr) 192.5
Formed: C-Br in COC1COC(Br)C1 291.7, H-Br in hydrogen bromide (Br) 364.7
ΔH = 586.9 - 656.4 = -69.5 kJ/mol